**(AlN)10 clusters by shape (machine-learned potential, ±1.7 kJ/mol), computed**

shape                         neighbours per atom  length × width × height (Å)  energy above the lowest of the shapes tried (kJ/mol)
block of 2 × 2 × 5 atoms      3.6                  7.3 × 2.2 × 2.2              172
hollow cage                   3.0                  4.8 × 4.8 × 4.8              0
stack of 2 rings of 10 atoms  3.0                  5.8 × 5.6 × 2.1              162

Lowest (Å):
N 0.770 -0.983 2.789
Al -0.644 0.218 2.744
Al 1.528 0.290 1.741
N 0.352 1.652 2.285
Al -0.293 -1.936 1.696
N -1.739 -0.750 1.652
N 2.044 -0.010 0.000
N 0.333 -2.807 0.297
Al 1.517 -1.664 -0.611
Al -0.279 2.431 0.835
Al 1.527 1.350 -1.127
N 0.777 2.896 -0.543
Al -1.990 0.005 0.008
N -1.734 1.805 -0.162
Al -0.662 -2.480 -1.175
N -1.746 -1.043 -1.468
N 0.756 -1.929 -2.237
N 0.342 1.144 -2.571
Al -0.296 -0.499 -2.517
Al -0.644 2.263 -1.553

* * *

**(PbS)20 clusters by shape (±0.4 kcal/mol)**

| shape | neighbours per atom | length × width × height (Å) | energy above the lowest of the shapes tried (kcal/mol) |
| --- | --- | --- | --- |
| irregular | 3.1 | 16.4 × 6.6 × 6.4 | 0.0 |
| stack of 5 rings of 8 atoms | 3.6 | 11.5 × 6.8 × 6.7 | 61.8 |
| hollow cage | 3.0 | 10.7 × 9.5 × 7.7 | 6.6 |

Lowest (Å):
S 0.021 0.859 7.740
Pb -1.968 -0.945 7.520
Pb 2.002 -0.953 7.666
S 0.282 -2.810 7.605
Pb -1.604 2.938 7.286
S -3.166 1.271 6.194
S 1.798 -0.625 4.963
S -0.172 3.458 5.015
Pb 2.025 2.055 5.478
Pb 0.382 -2.960 4.923
Pb -1.436 0.678 4.181
S -2.050 -1.986 4.949
Pb 0.509 4.022 2.515
S 2.463 2.292 2.813
S -3.696 0.321 2.692
S -0.786 2.120 1.233
Pb -3.249 1.596 0.438
Pb -2.690 -2.023 2.210
Pb 2.284 -0.308 2.162
S -0.034 -1.642 1.960
Pb 0.573 2.673 -1.034
S 1.638 0.293 -0.638
S -2.520 -0.727 -0.683
S -1.580 2.394 -2.593
Pb -2.769 0.101 -3.146
Pb -0.006 -1.830 -0.802
Pb 3.365 -0.192 -2.638
S 2.524 -2.602 -2.627
Pb -0.396 2.828 -4.946
S 1.723 1.624 -3.937
S -0.786 -1.511 -4.009
S -2.080 1.260 -6.315
Pb -2.050 -1.424 -6.281
Pb 1.522 -2.614 -4.975
Pb 3.405 1.736 -5.894
S 3.430 -0.935 -5.987
Pb -0.749 1.056 -8.597
S 1.677 1.919 -7.921
S -0.074 -1.495 -8.068
Pb 2.428 -0.633 -8.406